Distorted molecules: calculated positions (Å) and forces (kJ/mol/Å, ±0.9); atoms in the order of the SMILES, hydrogens last

C=C[C@@H](OC/C=C\O)c1ccncc1:

Energy above the relaxed shape: 59.7 kJ/mol

| atom | x (Å) | y (Å) | z (Å) | Fx (kJ/mol/Å) | Fy (kJ/mol/Å) | Fz (kJ/mol/Å) |
| --- | --- | --- | --- | --- | --- | --- |
| C1 | -2.434 | -1.148 | -1.464 | 204.9 | -121.3 | -207.6 |
| C2 | -1.939 | -0.490 | -0.464 | -101.7 | 191.7 | 281.2 |
| C3 | -0.523 | -0.093 | -0.252 | 79.5 | -37.4 | -109.8 |
| O4 | -0.444 | 1.316 | -0.413 | 11.9 | 43.3 | 14.1 |
| C5 | 0.899 | 1.826 | -0.502 | 60.7 | -54.2 | 22.0 |
| C6 | 1.596 | 1.432 | -1.800 | -86.9 | 60.9 | 143.4 |
| C7 | 0.936 | 1.282 | -2.922 | -88.1 | -75.5 | -337.5 |
| O8 | -0.432 | 1.361 | -3.139 | 211.3 | -27.6 | -138.5 |
| C9 | -0.030 | -0.538 | 1.087 | 86.1 | -83.6 | 123.5 |
| C10 | 0.629 | -1.776 | 1.257 | -70.8 | 95.7 | -172.8 |
| C11 | 1.039 | -2.221 | 2.462 | -133.8 | 322.1 | 213.4 |
| N12 | 0.848 | -1.487 | 3.600 | -2.5 | 31.7 | -54.1 |
| C13 | 0.263 | -0.278 | 3.451 | 61.4 | -105.8 | 151.3 |
| C14 | -0.174 | 0.208 | 2.254 | -110.9 | 101.4 | -145.5 |
| H15 | -1.720 | -1.503 | -2.231 | -60.3 | 15.5 | 29.0 |
| H16 | -3.427 | -1.433 | -1.573 | -153.9 | -21.0 | -4.7 |
| H17 | -2.638 | -0.095 | 0.329 | 74.4 | -46.3 | -72.5 |
| H18 | 0.106 | -0.559 | -1.049 | -32.5 | 9.5 | 49.2 |
| H19 | 0.794 | 2.913 | -0.399 | 3.8 | -29.0 | -6.0 |
| H20 | 1.514 | 1.445 | 0.344 | -45.6 | 30.9 | -32.2 |
| H21 | 2.646 | 1.303 | -1.821 | 73.5 | -4.5 | 10.1 |
| H22 | 1.434 | 1.013 | -3.905 | -49.3 | 35.4 | 143.2 |
| H23 | -0.805 | 1.543 | -2.311 | -114.3 | 37.3 | 195.4 |
| H24 | 0.812 | -2.367 | 0.393 | 9.7 | -47.8 | -61.7 |
| H25 | 1.503 | -3.102 | 2.633 | 132.2 | -263.1 | 15.2 |
| H26 | 0.131 | 0.308 | 4.378 | 9.8 | -38.9 | -58.5 |
| H27 | -0.706 | 1.161 | 2.198 | 31.4 | -19.5 | 10.4 |

NC[C@@H]1CSCS1:

Energy above the relaxed shape: 647.9 kJ/mol

| atom | x (Å) | y (Å) | z (Å) | Fx (kJ/mol/Å) | Fy (kJ/mol/Å) | Fz (kJ/mol/Å) |
| --- | --- | --- | --- | --- | --- | --- |
| N1 | -0.361 | 1.249 | -1.631 | 130.4 | -705.6 | 931.2 |
| C2 | -0.155 | -0.319 | -1.535 | -482.3 | 263.0 | -903.8 |
| C3 | -0.207 | -0.765 | -0.270 | 967.9 | -666.2 | 524.8 |
| C4 | -0.797 | -0.342 | 0.926 | -874.9 | 54.4 | -167.8 |
| S5 | -0.233 | -0.492 | 2.592 | -274.6 | -161.4 | 3.1 |
| C6 | 1.077 | 0.406 | 2.168 | 463.5 | -30.2 | -240.8 |
| S7 | 1.657 | -0.158 | 0.456 | 78.8 | -18.0 | -18.9 |
| H8 | -0.573 | 1.572 | -2.398 | -326.4 | 311.2 | -992.9 |
| H9 | 0.499 | 1.601 | -1.465 | 333.8 | 146.0 | 121.0 |
| H10 | 0.348 | -0.930 | -2.559 | -37.8 | 177.2 | 351.7 |
| H11 | -1.246 | -0.630 | -1.818 | 93.6 | 32.1 | -28.9 |
| H12 | 0.275 | -1.968 | -0.172 | -208.9 | 298.3 | -58.0 |
| H13 | -1.214 | 0.703 | 0.562 | 62.0 | -142.5 | 159.4 |
| H14 | -1.813 | -1.125 | 0.687 | 152.3 | 210.8 | 170.1 |
| H15 | 1.111 | 1.404 | 1.914 | -105.1 | 236.7 | 57.4 |
| H16 | 1.987 | 0.159 | 2.676 | 27.9 | -5.7 | 92.4 |

O=CC/C=C\CC(=O)OO:

Energy above the relaxed shape: 242.9 kJ/mol

| atom | x (Å) | y (Å) | z (Å) | Fx (kJ/mol/Å) | Fy (kJ/mol/Å) | Fz (kJ/mol/Å) |
| --- | --- | --- | --- | --- | --- | --- |
| O1 | 0.193 | 0.108 | -4.085 | -29.5 | -138.1 | 882.6 |
| C2 | 0.139 | -0.140 | -2.538 | 43.1 | 123.7 | -699.4 |
| C3 | 1.111 | 0.484 | -1.557 | -17.6 | -6.7 | -98.7 |
| C4 | 0.384 | 1.478 | -0.703 | -16.1 | 12.1 | 1.8 |
| C5 | 0.093 | 1.355 | 0.594 | 3.8 | -5.2 | -2.4 |
| C6 | 0.477 | 0.190 | 1.468 | 2.3 | -2.7 | -0.6 |
| C7 | -0.536 | -0.916 | 1.361 | -4.3 | -1.1 | 4.7 |
| O8 | -0.750 | -1.601 | 0.389 | 0.8 | 3.4 | -2.9 |
| O9 | -1.219 | -1.060 | 2.508 | 3.5 | 0.5 | -5.9 |
| O10 | -2.199 | -2.104 | 2.386 | -0.3 | -0.2 | 0.0 |
| H11 | -0.637 | -0.777 | -2.085 | 11.3 | 19.6 | -78.9 |
| H12 | 1.900 | 0.966 | -2.131 | 5.5 | 2.8 | 4.6 |
| H13 | 1.535 | -0.319 | -0.953 | -3.2 | -6.8 | -4.5 |
| H14 | 0.045 | 2.372 | -1.213 | 1.1 | -3.3 | -1.7 |
| H15 | -0.472 | 2.142 | 1.075 | 1.4 | 1.5 | -0.9 |
| H16 | 1.432 | -0.235 | 1.158 | -1.7 | 0.7 | 1.5 |
| H17 | 0.559 | 0.500 | 2.506 | 0.6 | 0.4 | 0.2 |
| H18 | -2.041 | -2.384 | 1.461 | -0.5 | -0.9 | 0.3 |

NCC[C@@H](O)C=O:

Energy above the relaxed shape: 134.1 kJ/mol

| atom | x (Å) | y (Å) | z (Å) | Fx (kJ/mol/Å) | Fy (kJ/mol/Å) | Fz (kJ/mol/Å) |
| --- | --- | --- | --- | --- | --- | --- |
| N1 | 0.058 | -0.132 | -1.757 | -2.4 | 2.6 | 5.3 |
| C2 | -1.014 | -0.487 | -0.827 | 5.9 | -3.0 | 1.4 |
| C3 | -0.985 | 0.465 | 0.355 | -3.0 | 4.0 | -11.0 |
| C4 | 0.256 | 0.277 | 1.219 | 77.5 | -48.1 | -6.4 |
| O5 | 0.248 | -0.994 | 1.814 | -11.7 | 4.0 | 3.1 |
| C6 | 1.557 | 0.483 | 0.477 | 517.8 | -470.8 | 47.5 |
| O7 | 2.642 | -0.474 | 0.589 | -641.0 | 552.2 | -52.1 |
| H8 | -0.225 | 0.632 | -2.355 | 0.2 | 1.5 | -0.6 |
| H9 | 0.296 | -0.907 | -2.358 | 3.7 | -0.8 | 1.7 |
| H10 | -2.006 | -0.476 | -1.286 | -1.7 | 1.6 | 0.1 |
| H11 | -0.831 | -1.497 | -0.464 | -0.2 | 0.9 | -0.2 |
| H12 | -1.023 | 1.499 | 0.003 | -0.6 | 1.2 | -0.4 |
| H13 | -1.857 | 0.307 | 0.990 | 3.2 | -0.7 | 3.6 |
| H14 | 0.247 | 1.056 | 1.996 | 3.6 | 3.8 | -1.3 |
| H15 | 1.144 | -1.339 | 1.699 | 9.0 | -0.7 | -2.4 |
| H16 | 1.673 | 1.427 | -0.073 | 39.7 | -47.7 | 11.8 |

N#CCC/C(S)=N\O:

Energy above the relaxed shape: 411.0 kJ/mol

| atom | x (Å) | y (Å) | z (Å) | Fx (kJ/mol/Å) | Fy (kJ/mol/Å) | Fz (kJ/mol/Å) |
| --- | --- | --- | --- | --- | --- | --- |
| N1 | 3.547 | -0.398 | 1.269 | -318.0 | 11.3 | -122.6 |
| C2 | 2.393 | -0.384 | 0.968 | 87.6 | -39.3 | 213.1 |
| C3 | 0.782 | -0.435 | 0.958 | 666.9 | -175.0 | -425.8 |
| C4 | 0.439 | 0.520 | -0.073 | 217.0 | 168.2 | -672.0 |
| C5 | -1.001 | 0.542 | -0.310 | 658.2 | 537.9 | 359.0 |
| S6 | -1.737 | 1.868 | 0.341 | -464.7 | 148.1 | 60.4 |
| N7 | -1.591 | -0.324 | -0.781 | -753.6 | -876.4 | -599.8 |
| O8 | -0.919 | -1.318 | -1.551 | 418.8 | 315.2 | 248.4 |
| H9 | 0.613 | -1.482 | 0.787 | -79.7 | -14.4 | -27.4 |
| H10 | 0.473 | -0.079 | 1.787 | -191.9 | 171.5 | 607.9 |
| H11 | 0.848 | 1.654 | -0.080 | -45.6 | -283.7 | 59.1 |
| H12 | 0.913 | -0.032 | -1.309 | -113.7 | 183.9 | 351.2 |
| H13 | -3.183 | 1.365 | -0.050 | 292.6 | 114.6 | 85.8 |
| H14 | -1.588 | -1.832 | -1.823 | -373.9 | -262.2 | -137.4 |

c1ccc(OC[SiH2]c2ccco2)cc1:

Energy above the relaxed shape: 179.8 kJ/mol

| atom | x (Å) | y (Å) | z (Å) | Fx (kJ/mol/Å) | Fy (kJ/mol/Å) | Fz (kJ/mol/Å) |
| --- | --- | --- | --- | --- | --- | --- |
| C1 | -3.871 | -2.056 | -1.961 | 90.2 | -287.6 | 275.9 |
| C2 | -3.247 | -0.856 | -2.032 | -338.8 | 7.1 | -367.3 |
| C3 | -2.158 | -0.609 | -1.381 | 537.0 | 107.2 | 493.9 |
| C4 | -1.608 | -1.453 | -0.348 | -30.7 | -201.7 | -145.8 |
| O5 | -0.398 | -1.272 | 0.363 | -341.8 | -335.9 | -109.7 |
| C6 | 0.227 | -0.130 | 0.131 | 28.1 | 368.7 | 355.9 |
| Si7 | 1.674 | -0.117 | 1.347 | 5.5 | 50.3 | 63.5 |
| C8 | 2.626 | 1.498 | 1.227 | -100.9 | -270.6 | -175.7 |
| C9 | 2.864 | 2.462 | 2.079 | 145.0 | 228.3 | -116.0 |
| C10 | 3.647 | 3.459 | 1.326 | -96.9 | 55.1 | 468.2 |
| C11 | 3.793 | 2.958 | 0.157 | 218.2 | 90.8 | -528.5 |
| O12 | 3.186 | 1.797 | -0.009 | -45.9 | -129.3 | 4.9 |
| C13 | -2.202 | -2.734 | -0.260 | -64.3 | 123.6 | -10.4 |
| C14 | -3.373 | -3.004 | -1.043 | 145.4 | -4.7 | 153.6 |
| H15 | -4.717 | -2.404 | -2.427 | -179.6 | 13.1 | -147.9 |
| H16 | -3.623 | -0.183 | -2.793 | 14.7 | 35.2 | 22.1 |
| H17 | -1.636 | 0.314 | -1.402 | 4.8 | 93.2 | -69.9 |
| H18 | 0.500 | 0.124 | -0.812 | 92.0 | 6.1 | -320.0 |
| H19 | -0.474 | 0.703 | 0.415 | 66.7 | -5.3 | 3.3 |
| H20 | 2.533 | -1.294 | 1.105 | 0.0 | 7.8 | -6.0 |
| H21 | 1.169 | -0.173 | 2.774 | 13.4 | 0.5 | -64.6 |
| H22 | 2.490 | 2.534 | 3.026 | -60.2 | 15.7 | 216.4 |
| H23 | 4.060 | 4.337 | 1.753 | 18.6 | 54.2 | -4.7 |
| H24 | 4.350 | 3.388 | -0.737 | -92.1 | -83.5 | 128.0 |
| H25 | -1.817 | -3.428 | 0.481 | -13.7 | -7.3 | -24.0 |
| H26 | -3.816 | -3.974 | -0.745 | -15.0 | 68.8 | -95.3 |

COP(=O)(OC)O/C=C\CO:

Energy above the relaxed shape: 1108.4 kJ/mol

| atom | x (Å) | y (Å) | z (Å) | Fx (kJ/mol/Å) | Fy (kJ/mol/Å) | Fz (kJ/mol/Å) |
| --- | --- | --- | --- | --- | --- | --- |
| C1 | -1.008 | 2.800 | 1.354 | 91.9 | -216.0 | -503.6 |
| O2 | -1.276 | 1.287 | 0.937 | -1403.6 | 1993.7 | 2118.3 |
| P3 | -0.551 | 0.615 | 0.139 | 330.5 | -474.0 | -1857.7 |
| O4 | 0.755 | 0.830 | 0.017 | 1335.5 | 302.0 | -207.4 |
| O5 | -1.600 | 0.811 | -1.091 | 158.2 | 97.5 | -432.4 |
| C6 | -0.987 | 0.569 | -2.531 | -1019.2 | -489.4 | 390.2 |
| O7 | -0.852 | -0.658 | 0.482 | -388.4 | -1727.4 | 414.1 |
| C8 | -0.286 | -1.764 | 1.364 | -218.6 | 557.1 | -480.2 |
| C9 | 0.807 | -2.152 | 0.867 | 44.8 | -216.5 | 868.7 |
| C10 | 1.690 | -2.187 | -0.122 | 163.9 | 146.1 | -747.1 |
| O11 | 2.874 | -1.276 | -0.086 | -276.5 | -174.5 | 41.5 |
| H12 | 0.062 | 2.990 | 1.454 | 19.0 | -56.4 | -128.2 |
| H13 | -1.243 | 3.110 | 2.268 | -255.3 | 3.6 | 372.1 |
| H14 | -1.525 | 3.324 | 0.523 | 64.3 | -9.9 | 84.7 |
| H15 | -0.123 | 0.775 | -2.416 | 1056.2 | 296.6 | 42.2 |
| H16 | -1.564 | 0.846 | -3.324 | -134.6 | 191.0 | -148.3 |
| H17 | -1.143 | -0.495 | -2.511 | 62.8 | -72.5 | -50.8 |
| H18 | -0.767 | -1.658 | 2.252 | -85.4 | -60.3 | 235.7 |
| H19 | 1.217 | -2.576 | 1.788 | 54.0 | -112.8 | 21.1 |
| H20 | 1.792 | -3.221 | -0.283 | 204.0 | -129.7 | -14.7 |
| H21 | 1.002 | -2.027 | -1.017 | 125.6 | 76.7 | -2.4 |
| H22 | 2.320 | -0.493 | 0.073 | 71.0 | 75.0 | -15.7 |

O=S1(=O)CCC=C1C(F)F:

Energy above the relaxed shape: 183.6 kJ/mol

| atom | x (Å) | y (Å) | z (Å) | Fx (kJ/mol/Å) | Fy (kJ/mol/Å) | Fz (kJ/mol/Å) |
| --- | --- | --- | --- | --- | --- | --- |
| O1 | -1.491 | -1.264 | 1.283 | 101.2 | -46.1 | -382.5 |
| S2 | -0.999 | -1.084 | -0.151 | 108.1 | 1594.4 | 1872.3 |
| O3 | -1.089 | -1.947 | -1.060 | -150.0 | -1326.1 | -1367.9 |
| C4 | -1.604 | 0.621 | -0.578 | 0.9 | -94.2 | -55.4 |
| C5 | -0.583 | 1.659 | -0.111 | 0.7 | -42.7 | -3.0 |
| C6 | 0.723 | 0.943 | 0.118 | -23.8 | -24.0 | 0.5 |
| C7 | 0.671 | -0.384 | 0.153 | -30.9 | -89.8 | -63.3 |
| C8 | 1.786 | -1.337 | 0.431 | -1.6 | 31.8 | 13.6 |
| F9 | 2.198 | -1.919 | -0.721 | 2.1 | -10.7 | -12.8 |
| F10 | 2.846 | -0.664 | 0.943 | 8.9 | -4.2 | 1.6 |
| H11 | -2.598 | 0.749 | -0.160 | 3.5 | -11.9 | 1.5 |
| H12 | -1.654 | 0.562 | -1.662 | -11.7 | 33.3 | -16.9 |
| H13 | -0.896 | 2.129 | 0.822 | -1.8 | -4.4 | 0.2 |
| H14 | -0.468 | 2.449 | -0.849 | -2.4 | -0.2 | -3.2 |
| H15 | 1.639 | 1.491 | 0.289 | -3.2 | -3.4 | 12.8 |
| H16 | 1.507 | -2.124 | 1.130 | -0.1 | -1.6 | 2.3 |